Effects of one substituent, calculated (isolated molecules, 298.15 K, ±2 kJ/mol)

Deprotonation enthalpy

substituent: molecule, product, deprotonation enthalpy (kJ/mol)
- formyl: O=CC1CCCCC1, O=C[C-]1CCCCC1, 1522
- acetyl: CC(=O)C1CCCCC1, CC(=O)[C-]1CCCCC1, 1540
- carboxy: O=C(O)C1CCCCC1, O=C(O)[C-]1CCCCC1, 1543
- methoxycarbonyl: COC(=O)C1CCCCC1, COC(=O)[C-]1CCCCC1, 1556
- carbamoyl: NC(=O)C1CCCCC1, NC(=O)[C-]1CCCCC1, 1571

- methylsulfonyl: CS(=O)(=O)COC(=O)C(O)S(C)(=O)=O, CS(=O)(=O)COC(=O)[C-](O)S(C)(=O)=O, 1407
- trifluoromethyl: CS(=O)(=O)COC(=O)C(O)C(F)(F)F, CS(=O)(=O)COC(=O)[C-](O)C(F)(F)F, 1413
- chloro: CS(=O)(=O)COC(=O)C(O)Cl, CS(=O)(=O)COC(=O)[C-](O)Cl, 1464
- aminomethyl: CS(=O)(=O)COC(=O)C(O)CN, CS(=O)(=O)COC(=O)[C-](O)CN, 1480
- methoxy: COC(O)C(=O)OCS(C)(=O)=O, CO[C-](O)C(=O)OCS(C)(=O)=O, 1492

Loss of water

substituent: molecule, product, reaction enthalpy (kJ/mol)
- vinyl: C=CCC(O)C(C)=O, C=CC=CC(C)=O + O, 27
- phenyl: CC(=O)C(O)Cc1ccccc1, CC(=O)C=Cc1ccccc1 + O, 32
- formyl: CC(=O)C(O)CC=O, CC(=O)C=CC=O + O, 41
- chloromethyl: CC(=O)C(O)CCCl, CC(=O)C=CCCl + O, 52
- H: CC(=O)C(C)O, C=CC(C)=O + O, 54